A relaxed molecule: calculated positions (Å); atoms in the order of the SMILES, hydrogens last

atom x y z
C1 1.17 3.00 0.74
C2 0.80 2.31 -0.18
C3 0.37 1.44 -1.27
C4 0.16 -0.01 -0.81
C5 1.46 -0.59 -0.32
O6 1.57 -1.26 0.67
C7 -0.93 -0.17 0.25
B8 -1.14 -1.68 0.66
O9 -1.44 -2.11 1.92
O10 -1.13 -2.61 -0.34
H11 1.49 3.62 1.54
H12 -0.55 1.82 -1.70
H13 1.12 1.47 -2.06
H14 -0.11 -0.59 -1.70
H15 2.35 -0.38 -0.95
H16 -0.67 0.44 1.12
H17 -1.87 0.22 -0.15
H18 -1.36 -1.42 2.58
H19 -1.28 -3.50 0.00

SMILES: C#CC[C@@H](C=O)CB(O)O